**Computed geometry (isolated molecules, Å, at the energy minimum)**

CC[P@@](C)[C@@H]1CCC[C@@H](NC(C)=O)C1, C11H22NOP:

36
C11H22NOP
C 2.4272 1.3795 1.4533
C 2.7872 -0.0923 1.6226
P 1.4268 -1.2970 1.9723
C 0.7215 -0.5549 3.5011
C 0.1418 -0.7805 0.7434
C -1.1613 -1.5513 0.9747
C -2.2140 -1.1881 -0.0695
C -1.6997 -1.4421 -1.4807
C -0.3921 -0.6969 -1.7457
N -0.5978 0.7432 -1.7996
C -1.0738 1.3552 -2.9142
C -1.2471 2.8518 -2.8174
O -1.3390 0.7401 -3.9332
C 0.6496 -1.0259 -0.6804
H 1.8024 1.5387 0.5745
H 3.3257 1.9827 1.3253
H 1.8927 1.7663 2.3201
H 3.4908 -0.2146 2.4500
H 3.3116 -0.4570 0.7373
H -0.0925 -1.1786 3.8660
H 1.4934 -0.5389 4.2706
H 0.3476 0.4590 3.3542
H -0.0625 0.2875 0.8923
H -1.5447 -1.3535 1.9771
H -0.9490 -2.6239 0.9199
H -3.1266 -1.7596 0.1040
H -2.4807 -0.1327 0.0373
H -2.4316 -1.1443 -2.2310
H -1.5143 -2.5118 -1.6131
H -0.0173 -0.9841 -2.7277
H -0.4451 1.2946 -0.9753
H -0.9334 3.2594 -1.8584
H -0.6695 3.3169 -3.6125
H -2.2949 3.0910 -2.9848
H 1.5590 -0.4541 -0.8773
H 0.9096 -2.0839 -0.7755

Rotational constants (GHz): 0.953, 0.343, 0.290

CC[P@@](C)[C@@H]1CCC[C@H](NC(C)=O)C1, C11H22NOP:

36
C11H22NOP
C -2.9089 -0.5732 -1.2790
C -2.6237 0.9248 -1.2965
P -2.0010 1.7193 0.2530
C -3.3594 1.2828 1.4156
C -0.7130 0.5073 0.7992
C -0.1371 0.9109 2.1586
C 0.9734 -0.0391 2.5998
C 2.0764 -0.1351 1.5510
C 1.4970 -0.5478 0.2076
N 2.5526 -0.6511 -0.7839
C 2.3873 -1.3668 -1.9256
C 3.5418 -1.3360 -2.8972
O 1.3713 -2.0040 -2.1511
C 0.4074 0.4248 -0.2368
H -1.9996 -1.1532 -1.1271
H -3.3395 -0.8892 -2.2291
H -3.6157 -0.8392 -0.4939
H -1.9018 1.1606 -2.0807
H -3.5292 1.4803 -1.5545
H -4.2833 1.7431 1.0652
H -3.1419 1.6922 2.4007
H -3.5127 0.2072 1.5084
H -1.1758 -0.4820 0.8972
H -0.9237 0.9338 2.9149
H 0.2615 1.9279 2.0839
H 1.3916 0.2887 3.5524
H 0.5518 -1.0348 2.7637
H 2.5605 0.8424 1.4440
H 2.8423 -0.8484 1.8600
H 1.0526 -1.5422 0.2938
H 3.3776 -0.0896 -0.6752
H 3.8666 -2.3574 -3.0791
H 4.3855 -0.7474 -2.5435
H 3.1878 -0.9267 -3.8406
H 0.0283 0.0996 -1.2057
H 0.8530 1.4174 -0.3696

Rotational constants (GHz): 0.854, 0.363, 0.280

CC[P@@](C)[C@H]1CCC[C@@H](NC(C)=O)C1, C11H22NOP:

36
C11H22NOP
C 0.9832 -1.5873 -4.5421
C 0.1426 -0.9584 -3.4344
P 0.8177 -1.3146 -1.7534
C 2.2900 -0.2135 -1.8006
C -0.3183 -0.2678 -0.7291
C -1.7278 -0.8625 -0.6912
C -2.6596 -0.0457 0.2000
C -2.1012 0.0965 1.6109
C -0.7074 0.7004 1.5714
N -0.1849 0.8356 2.9191
C 0.8158 1.7049 3.2132
C 1.3094 1.6838 4.6392
O 1.2870 2.4600 2.3791
C 0.2260 -0.1307 0.6935
H 1.9935 -1.1804 -4.5572
H 0.5398 -1.4036 -5.5200
H 1.0609 -2.6654 -4.4039
H -0.8692 -1.3646 -3.4740
H 0.0647 0.1238 -3.5757
H 2.0199 0.8129 -2.0575
H 2.7936 -0.2161 -0.8359
H 2.9965 -0.5904 -2.5388
H -0.3650 0.7307 -1.1836
H -1.6668 -1.8872 -0.3101
H -2.1458 -0.9229 -1.6969
H -3.6467 -0.5088 0.2333
H -2.7908 0.9503 -0.2322
H -2.7561 0.7163 2.2256
H -2.0481 -0.8923 2.0810
H -0.7599 1.7095 1.1568
H -0.4880 0.1869 3.6231
H 0.7265 1.0317 5.2862
H 2.3465 1.3547 4.6400
H 1.2823 2.6983 5.0282
H 1.2075 0.3423 0.6969
H 0.3321 -1.1265 1.1389

Rotational constants (GHz): 1.042, 0.295, 0.244

CC[P@@](C)[C@H]1CCC[C@H](NC(C)=O)C1, C11H22NOP:

36
C11H22NOP
C 1.0036 -2.2700 2.3269
C 2.1719 -2.2794 1.3472
P 1.8650 -1.7199 -0.3901
C 0.5167 -2.8744 -0.8731
C 0.8786 -0.1773 -0.1175
C 1.7205 0.8848 0.5921
C 0.9464 2.1886 0.7666
C 0.4305 2.7078 -0.5730
C -0.4006 1.6651 -1.3112
N -1.6603 1.4608 -0.6095
C -2.7365 0.9026 -1.2186
C -3.9869 0.7996 -0.3784
O -2.7040 0.5212 -2.3769
C 0.3769 0.3558 -1.4604
H 0.6456 -1.2575 2.5118
H 0.1644 -2.8574 1.9565
H 1.3026 -2.6928 3.2861
H 2.9935 -1.6719 1.7321
H 2.5751 -3.2908 1.2521
H 0.8978 -3.8950 -0.8343
H 0.2159 -2.6733 -1.8997
H -0.3623 -2.7986 -0.2323
H 0.0101 -0.4208 0.5055
H 2.6206 1.0751 -0.0020
H 2.0559 0.5214 1.5654
H 0.1135 2.0196 1.4575
H 1.5788 2.9438 1.2352
H 1.2841 2.9623 -1.2048
H -0.1543 3.6199 -0.4399
H -0.6560 2.0267 -2.3077
H -1.7419 1.7458 0.3488
H -3.8279 1.0704 0.6634
H -4.3617 -0.2189 -0.4355
H -4.7419 1.4563 -0.8054
H -0.2667 -0.3679 -1.9597
H 1.2332 0.5385 -2.1172

Rotational constants (GHz): 0.808, 0.381, 0.327

CC[P@@](C)[C@@H]1CNC[C@@H](S(N)(=O)=O)[C@@H]1CNc1ccccc1, C15H26N3O2PS:

48
C15H26N3O2PS
C 2.1472 -3.1945 -2.7859
C 1.8741 -1.9271 -1.9806
P 1.4985 -2.2992 -0.2079
C 3.1817 -2.7986 0.3303
C 1.3831 -0.5438 0.4602
C 2.1456 -0.3478 1.7662
N 1.5636 -1.2029 2.7890
C 0.1959 -0.8052 3.0976
C -0.6542 -0.9694 1.8400
S -2.3672 -0.6664 2.2257
N -2.4231 0.9691 2.3551
O -3.1475 -1.1306 1.1170
O -2.6430 -1.1707 3.5352
C -0.0854 -0.1193 0.6898
C -0.8959 -0.1591 -0.6119
N -2.0050 0.7813 -0.6311
C -1.8571 2.0355 -1.2139
C -0.6085 2.6541 -1.3355
C -0.5102 3.9312 -1.8804
C -1.6399 4.6147 -2.3088
C -2.8849 4.0025 -2.1837
C -2.9957 2.7316 -1.6433
H 3.0439 -3.7040 -2.4360
H 2.2909 -2.9616 -3.8402
H 1.3141 -3.8921 -2.7041
H 1.0092 -1.4118 -2.4006
H 2.7228 -1.2395 -2.0431
H 3.9512 -2.0815 0.0377
H 3.4104 -3.7603 -0.1268
H 3.1891 -2.9299 1.4101
H 1.8112 0.1301 -0.2905
H 2.0882 0.7191 2.0373
H 3.1977 -0.5997 1.6493
H 2.1196 -1.1690 3.6324
H 0.1271 0.2412 3.4294
H -0.1926 -1.4409 3.8887
H -0.6565 -2.0218 1.5411
H -2.5935 1.4021 1.4539
H -3.0762 1.2368 3.0780
H -0.0654 0.9211 1.0337
H -0.2247 0.0676 -1.4443
H -1.2914 -1.1613 -0.7722
H -2.8998 0.3483 -0.7866
H 0.2867 2.1504 -0.9987
H 0.4644 4.3916 -1.9658
H -1.5550 5.6043 -2.7326
H -3.7766 4.5156 -2.5158
H -3.9669 2.2601 -1.5574

Rotational constants (GHz): 0.277, 0.184, 0.134

CC[P@@](C)[C@@H]1CNC[C@@H](S(N)(=O)=O)[C@H]1CNc1ccccc1, C15H26N3O2PS:

48
C15H26N3O2PS
C 4.0663 0.7805 2.4084
C 2.8446 0.5239 1.5303
P 1.4896 1.7390 1.8379
C 2.2530 3.2261 1.0732
C 0.3330 1.2601 0.4596
C -0.7734 2.3113 0.2747
N -1.7466 2.3688 1.3589
C -2.3548 1.0698 1.6036
C -1.3009 -0.0148 1.8512
S -2.0456 -1.5818 2.2447
N -2.6540 -1.3047 3.7514
O -3.1716 -1.8036 1.3896
O -0.9927 -2.5457 2.3473
C -0.2888 -0.1330 0.7001
C -0.8833 -0.7145 -0.5853
N 0.1705 -0.8807 -1.5679
C -0.1383 -1.4125 -2.8220
C 0.9087 -1.8162 -3.6616
C 0.6494 -2.3025 -4.9318
C -0.6595 -2.3927 -5.4023
C -1.6988 -1.9977 -4.5730
C -1.4503 -1.5170 -3.2895
H 4.8165 0.0048 2.2622
H 4.5321 1.7372 2.1761
H 3.7913 0.7900 3.4628
H 3.1178 0.5458 0.4709
H 2.4512 -0.4708 1.7462
H 3.1233 3.5204 1.6580
H 2.5628 3.0375 0.0432
H 1.5552 4.0612 1.0890
H 0.9200 1.2108 -0.4624
H -1.3203 2.0966 -0.6464
H -0.3401 3.3026 0.1481
H -1.2897 2.6867 2.2057
H -3.0190 1.1448 2.4632
H -2.9647 0.7997 0.7408
H -0.7471 0.2406 2.7587
H -3.6340 -1.5474 3.7829
H -2.1157 -1.7845 4.4586
H 0.4863 -0.8303 1.0288
H -1.6323 -0.0366 -0.9958
H -1.3933 -1.6590 -0.3727
H 1.0039 -1.2933 -1.1759
H 1.9292 -1.7348 -3.3085
H 1.4736 -2.6090 -5.5608
H -0.8608 -2.7686 -6.3947
H -2.7216 -2.0696 -4.9162
H -2.2812 -1.2369 -2.6595

Rotational constants (GHz): 0.260, 0.165, 0.125